Reaction thermochemistry, computed (isolated molecules, 298.15 K, ±0.03 eV):

| reaction | type | reaction enthalpy (eV) | ΔG (eV) | log10 K |
| --- | --- | --- | --- | --- |
| COc1ccccc1S + nitric acid, O[N+](=O)[O-] = COc1cc([N+](=O)[O-])ccc1S + water, O | nitration of the aromatic ring with nitric acid | -1.360 | -1.293 | 21.8 |
| COc1ccccc1S + chlorine, ClCl = COc1c(S)cccc1Cl + hydrogen chloride, Cl | chlorination of the aromatic ring | -1.142 | -1.115 | 18.8 |
| COc1ccccc1S(C)(=O)=O + nitric acid, O[N+](=O)[O-] = COc1cccc([N+](=O)[O-])c1S(C)(=O)=O + water, O | nitration of the aromatic ring with nitric acid | -0.836 | -0.772 | 13.0 |
| COc1ccccc1S(C)(=O)=O + chlorine, ClCl = COc1cc(Cl)ccc1S(C)(=O)=O + hydrogen chloride, Cl | chlorination of the aromatic ring | -1.259 | -1.237 | 20.9 |
| COc1ccccc1[N+](=O)[O-] + nitric acid, O[N+](=O)[O-] = COc1cc([N+](=O)[O-])ccc1[N+](=O)[O-] + water, O | nitration of the aromatic ring with nitric acid | -1.235 | -1.177 | 19.9 |
| COc1ccccc1[N+](=O)[O-] + chlorine, ClCl = O=[N+]([O-])c1ccccc1OCCl + hydrogen chloride, Cl | chlorination of a saturated carbon | -1.294 | -1.263 | 21.3 |